Geometry (computed, gas phase, Å, at the energy minimum)

CC(C)[C@H]1CNCC[C@H]2CC[C@H](F)[C@]21C, C13H24FN:

39
C13H24FN
C -1.3646 -1.7473 0.0286
H -1.7618 -2.3390 2.0838
H -0.5927 -0.4502 1.5079
H -2.7405 0.6111 -0.3084
H 1.6607 2.5943 1.8058
H -1.7534 -3.2662 -1.4463
H -2.2193 -3.5460 0.8805
C -1.0610 -2.4360 -1.3029
C 1.0884 -1.1729 0.4306
H 0.4803 1.4248 2.3444
H 2.1859 1.3574 -1.0687
C 1.3854 2.0948 -0.9874
H 0.3125 -0.1991 -2.0317
F -1.4873 0.5196 -2.4940
C -0.3025 0.6648 -1.7762
H -0.0532 -2.8530 -1.3223
C -1.4719 -2.7953 1.1366
H 1.6110 -0.8528 -0.4740
H 1.4467 -1.0588 2.4210
H 1.0680 -2.2610 0.3899
H 3.0304 0.7570 0.7999
H -0.5267 -3.3184 1.2914
H -1.1775 -1.7681 -2.1520
H -0.1119 2.7262 0.3499
C -1.9501 1.2732 0.0322
H 0.9090 1.8630 -3.1312
C -0.3628 -0.6416 0.4526
C 2.3226 0.5832 1.6134
H -2.0950 2.2327 -0.4641
H 1.8509 3.0787 -0.9361
N 1.9277 -0.8136 1.5645
H -0.2872 2.7630 -2.1875
C 1.2096 1.6291 1.5545
C 0.4257 1.9367 -2.1592
H -2.0638 1.4294 1.1068
H 2.8833 0.7269 2.5380
C -0.5477 0.7265 -0.2498
C 0.4829 1.8169 0.2222
H -2.3500 -1.2900 -0.0626

Rotational constants (GHz): 0.694, 0.631, 0.419

CC(C)[C@H]1CNCC[C@H]2CC[C@@H](F)[C@]21C, C13H24FN:

39
C13H24FN
H -1.7408 -2.4630 -1.7615
H -1.2903 -1.5176 0.7007
H 0.9720 -1.0018 -1.2198
C -2.6049 -0.6778 -1.3406
H -2.3276 0.4580 0.4696
H 2.2693 -0.4122 1.0299
F -0.7033 0.7085 1.9695
H 1.9224 -2.0229 2.7876
H 1.1354 1.4270 1.6798
H 0.3798 3.5579 0.9709
H -2.9222 -0.4480 -2.3602
H -1.9569 3.1676 -0.6270
C 1.6343 -1.2685 0.7909
C 2.5310 -2.3235 0.1466
H -3.0804 1.3217 -0.8420
H 2.4714 0.9511 -0.4726
H 0.5487 -2.7418 1.9652
H -0.3290 3.3352 -1.2432
H 1.9438 -3.1875 -0.1717
C -0.9431 1.2616 -0.9821
C 1.5528 1.3527 -0.8992
C 1.0912 -1.8076 2.1150
H 1.5906 2.4355 -0.7938
C -0.3861 2.7917 0.8622
C -0.6848 -1.6985 -0.1921
H -1.1526 2.9938 1.6077
H -0.7976 1.1536 -2.0596
H -0.3394 -2.7320 -0.1315
H 3.0407 -1.9260 -0.7314
C 0.3131 0.7258 -0.2300
H 1.5460 1.1170 -1.9633
C -0.9539 2.7483 -0.5722
C -2.2820 0.6149 -0.6059
H 3.2854 -2.6790 0.8494
N -1.4479 -1.5565 -1.4297
H 0.4251 -1.1055 2.6077
C 0.1909 1.4034 1.1366
C 0.5564 -0.8050 -0.2266
H -3.4575 -1.1508 -0.8333

Rotational constants (GHz): 0.778, 0.568, 0.451

CC(C)[C@H]1CNCC[C@@H]2CC[C@H](F)[C@]21C, C13H24FN:

39
C13H24FN
H -0.9755 0.5822 3.7467
H 3.0158 -2.2294 -0.7464
H -2.5273 -1.5109 -0.0318
H 2.8248 1.4636 -0.3407
C 2.2309 1.1068 -1.1823
C 3.2057 -1.1584 -0.8175
H 1.3397 1.7312 -1.2431
H -2.9641 -0.4645 -2.0207
H -2.2717 1.6818 1.9544
C -0.6313 -0.4431 -0.3229
C -1.4545 -1.6739 0.0803
H -2.3948 0.9906 -2.8231
H -0.5315 1.6616 0.1539
H 1.5062 -0.7336 -1.9925
H 0.9230 -1.8083 0.1684
H -3.3913 0.8094 -0.1215
C -2.2744 0.3734 -1.9357
H -2.3420 -0.0676 1.8780
C -0.5501 0.7166 2.7515
C -2.4822 1.1445 -0.6218
F -0.6907 -1.3088 -2.6011
H 0.8909 -0.5755 3.3267
N 0.3559 -0.3948 2.4904
H 2.8170 1.2752 -2.0862
H -1.1750 -2.5211 -0.5443
C 1.2812 -0.1226 1.3898
C 1.9081 -0.3822 -1.0417
H 3.7150 -0.8424 0.0934
C 0.8614 -0.7232 0.0456
C -1.2542 0.8470 0.2753
C -1.6786 0.7878 1.7396
H 1.4248 0.9601 1.2850
C -0.8629 -0.1701 -1.8160
H 3.8941 -0.9924 -1.6466
H -2.5890 2.2162 -0.7825
H -1.2491 -1.9240 1.1183
H 2.2526 -0.5413 1.6533
H -0.0100 1.6769 2.7529
H -0.1468 0.5632 -2.1851

Rotational constants (GHz): 0.677, 0.633, 0.417

CC(C)[C@H]1CNCC[C@H]2CCC[C@H](C#N)[C@@H]21, C14H24N2:

40
C14H24N2
H 2.8580 -1.8661 1.5549
H -0.0088 2.9056 -0.7471
C -1.9235 1.9527 -2.2372
H 2.1358 -3.4521 1.7641
H -2.4580 -0.5617 -3.0700
C 2.6313 -0.3046 -0.6506
C 1.7765 -2.5619 -0.1633
N -1.0865 2.2692 0.9030
H -1.1576 2.2911 -2.9398
C -0.8396 1.6733 2.2054
H -2.1064 2.7445 -1.5147
C 0.4399 -0.4205 1.4207
H 0.9859 2.0940 0.4401
H 1.3042 0.2224 1.6252
H -1.2121 -1.4305 -2.1879
H 0.6113 0.8967 -1.6700
H -1.6981 -0.2286 1.6999
C 0.7534 -1.8084 1.9905
H 1.2557 -1.2968 -1.8305
H -0.7549 -0.2033 3.1809
H -0.1248 -2.4496 1.8522
H 0.9094 -1.7188 3.0671
H -0.5851 -1.2312 -0.2345
C -0.7782 0.1571 2.1492
H 0.9314 -3.2178 -0.3865
H -2.8429 1.7972 -2.8022
H 0.0995 2.0373 2.6518
H -1.2370 3.2607 1.0254
C 0.0028 2.0706 -0.0483
H -1.6533 1.9728 2.8669
C 0.2374 -0.5210 -0.0996
C 1.4627 -1.1890 -0.7636
C -0.1270 0.7821 -0.8654
H -2.2357 0.4140 -0.7923
C 1.9659 -2.4612 1.3419
H -0.7597 -0.2249 -3.3945
H 2.6576 -2.9863 -0.6446
C -1.4778 -0.4592 -2.6047
C -1.4955 0.6554 -1.5601
N 3.5439 0.3970 -0.5318

Rotational constants (GHz): 0.687, 0.451, 0.374